Computed acidities (gas phase, 298.15 K, ±2 kJ/mol)

CC(=O)C1(C)CCCC1:

ion formed: atom, deprotonation enthalpy (kJ/mol)
[CH2-]C(=O)C1(C)CCCC1: C, 1531

N#CCC(=O)c1cccc(-c2ccccc2)c1:

N#C[CH-]C(=O)c1cccc(-c2ccccc2)c1: C, 1396

CN(C)C(N)CCC(=O)O:

CN(C)C(N)CCC(=O)[O-]: O, 1424
CN(C)C(N)C[CH-]C(=O)O: C, 1520